Vibrations, computed (isolated molecules, harmonic):

C[C@@]1(NN)CC[C@H]2CC[C@@]3(F)[C@@H](F)[C@@H](O)CCO[C@]213, C13H22F2N2O2:

Vibrational wavenumbers, cm⁻¹: 60, 82, 111, 121, 177, 200, 205, 208, 228, 238, 259, 290, 300, 314, 322, 330, 343, 375, 379, 388, 415, 422, 430, 443, 473, 497, 536, 553, 567, 587, 615, 636, 653, 760, 783, 799, 822, 833, 886, 904, 923, 932, 942, 952, 974, 984, 995, 1005, 1016, 1042, 1063, 1068, 1073, 1104, 1117, 1127, 1136, 1148, 1160, 1164, 1175, 1194, 1207, 1219, 1227, 1250, 1253, 1276, 1293, 1303, 1308, 1319, 1324, 1329, 1336, 1353, 1357, 1365, 1384, 1390, 1396, 1415, 1415, 1432, 1445, 1480, 1491, 1495, 1496, 1506, 1510, 1513, 1519, 1526, 1669, 3000, 3026, 3049, 3050, 3058, 3065, 3068, 3072, 3082, 3088, 3103, 3108, 3116, 3119, 3121, 3126, 3147, 3164, 3492, 3504, 3584, 3822
Zero-point energy: 223.9 kcal/mol
Entropy at 298.15 K (vibrations below 60 cm^-1 counted as 60): 532.1 J/(mol K)
Rotational constants (GHz): 0.581, 0.363, 0.336

O=C(/C=C(\O)C(=O)O)CB(O)O, C5H7BO6:

Vibrational wavenumbers, cm⁻¹: 26, 42, 69, 97, 143, 152, 199, 285, 310, 362, 387, 432, 475, 481, 540, 585, 620, 639, 656, 745, 748, 792, 815, 847, 883, 897, 914, 967, 1034, 1103, 1115, 1138, 1155, 1203, 1293, 1372, 1391, 1416, 1448, 1462, 1476, 1635, 1688, 1809, 3026, 3127, 3246, 3269, 3724, 3772, 3852
Zero-point energy: 85.6 kcal/mol
Entropy at 298.15 K (vibrations below 60 cm^-1 counted as 60): 453.7 J/(mol K)
Rotational constants (GHz): 2.434, 0.381, 0.342